Enthalpies of isomers, calculated (isolated molecules, 298.15 K)

**C5H10O2 (±0.17 kcal/mol)**

| isomer | ΔH relative to the lowest isomer listed (kcal/mol) |
| --- | --- |
| CO/C=C\COC | 2.1 |
| CO/C=C/COC | 0.0 |

**C10H16 (±0.2 kcal/mol)**

| isomer | ΔH relative to the lowest isomer listed (kcal/mol) |
| --- | --- |
| C1C[C@@H]2CC[C@H]3CC[C@]23C1 | 65.0 |
| C1C[C@@H]2CC[C@@H]3CC[C@@]23C1 | 23.1 |
| C1C[C@@H]2CC[C@@H]3CC[C@]23C1 | 9.3 |
| C1C[C@@H]2CC[C@H]3CC[C@@]23C1 | 0.0 |

**C10H14BrN3O (±0.7 kcal/mol)**

| isomer | ΔH relative to the lowest isomer listed (kcal/mol) |
| --- | --- |
| CN(C/C=N/O)c1cccc(CN)c1Br | 54.2 |
| CC(C)(C)c1c(N)cnc(C(N)=O)c1Br | 0.0 |

**C5H7NO (±0.17 kcal/mol)**

| isomer | ΔH relative to the lowest isomer listed (kcal/mol) |
| --- | --- |
| C#C/C(CC)=N/O | 0.7 |
| C#C/C(CC)=N\O | 0.0 |

**C13H24N2 (±0.2 kcal/mol)**

| isomer | ΔH relative to the lowest isomer listed (kcal/mol) |
| --- | --- |
| C1CC[C@@H]2C[C@@H]3CCNC[C@@H]3N[C@@H]2CC1 | 6.6 |
| C1CC[C@@H]2C[C@@H]3CCNC[C@H]3N[C@@H]2CC1 | 2.0 |
| C1CC[C@@H]2C[C@@H]3CCNC[C@@H]3N[C@H]2CC1 | 1.7 |
| C1CC[C@@H]2C[C@H]3CCNC[C@@H]3N[C@@H]2CC1 | 0.0 |

**C14H17NO2 (±0.3 kcal/mol)**

| isomer | ΔH relative to the lowest isomer listed (kcal/mol) |
| --- | --- |
| COc1ccc(/C=C(/NC(C)=O)C2CC2)cc1 | 0.0 |
| COc1ccc(/C=C(\NC(C)=O)C2CC2)cc1 | 0.0 |